# Geometry, computed (gas phase, Å, at the energy minimum)

36
C12H13ClF6N2O2
H -0.2375 1.6630 1.3642
H 0.8774 0.1687 2.3377
H -1.7930 0.2303 2.1095
N 0.4675 -0.8437 -0.0865
H -1.2718 2.0283 0.0069
C -0.4020 1.4457 0.3066
C -1.6263 -0.1934 -1.0980
C 1.7225 -0.3597 0.4067
H -1.9134 -0.7102 -3.1282
C 2.7900 -1.3092 -0.1078
F 4.0095 -0.9510 0.3012
C 0.8292 1.8394 -0.4906
F -4.1838 -0.8668 -2.1390
H 3.5725 1.3788 1.5962
C 2.4923 1.3877 1.4825
C -1.5162 -0.5078 1.3660
Cl 2.7565 -0.9641 3.0586
C 2.0604 1.1098 0.0201
C -0.7411 -0.0541 0.1317
O -2.8808 0.3254 -0.7786
F 2.8150 -1.3207 -1.4443
H 0.9880 2.9166 -0.4279
H 0.6734 1.5929 -1.5423
F 2.5725 -2.5654 0.2943
H 2.8735 1.1892 -0.6982
C 1.8684 0.0527 1.9100
C -1.2547 -0.6697 -2.2777
H 2.0816 2.2754 1.9600
H 0.3020 -1.8161 0.1345
F -3.5633 1.0950 -2.7567
O -1.5468 -2.6129 0.6706
F -4.9316 0.8689 -1.1145
C -3.8671 0.3464 -1.6964
H -1.8816 -3.4382 1.0289
H -0.2482 -1.0428 -2.3658
N -1.8927 -1.6883 1.6660

Structure: C=C(OC(F)(F)F)[C@]1(/C=N\O)CC[C@H]2C[C@H](Cl)[C@@]2(C(F)(F)F)N1

41
C13H23N3OS
C -3.4778 -0.9488 -0.6728
H 0.8282 -4.7378 0.2049
H -1.7488 1.4108 -1.1085
H -0.2903 -3.3344 -1.3575
H -2.5337 -2.8065 -1.1529
C 1.1872 -3.8260 0.6924
C -1.6387 1.0040 -0.0970
H -1.0373 -1.0635 -1.9764
H 2.1587 -3.5617 0.2614
H 0.5972 1.3927 -1.1955
C -0.1530 3.6332 -0.5982
H 3.9019 1.3357 0.5234
H 1.9376 1.3184 2.3401
C 0.7620 0.4567 -0.6600
H 2.0580 -0.3445 0.8175
S -3.2789 0.4430 0.4479
H -4.4338 -1.4021 -0.4141
H -2.2260 2.8140 0.8952
C -1.3513 2.1617 0.8697
C -2.3394 -1.9352 -0.5204
C 0.0625 -2.4490 -0.8123
C 1.0550 2.8164 1.3122
H 1.1708 -0.2189 -1.4115
C 3.1234 1.1956 -0.2273
N 1.3440 1.4256 1.5313
H 1.8183 3.3734 0.7601
H -1.1899 1.7605 1.8682
H 3.5010 0.5066 -0.9827
H 1.0175 -2.1552 -1.2614
H 2.9436 2.1507 -0.7219
N -0.1262 4.1984 -1.6166
H 0.9394 3.2804 2.2933
H -2.2953 -2.2826 0.5125
H -3.5471 -0.5796 -1.6983
N -0.1830 2.9748 0.5515
H -0.4183 -0.4173 0.9260
O 0.2643 -2.7734 0.5471
C -0.5689 -0.1004 -0.1083
C -0.9860 -1.3477 -0.9168
H 1.3060 -4.0117 1.7560
C 1.8467 0.6437 0.3998

Structure: COC[C@H]1CCS[C@H]2CN(C#N)CN[C@H](C)C[C@H]12

41
C13H23N3OS
C 1.8733 -1.3961 1.8277
H -0.4004 -1.1209 0.1694
C -0.7589 2.1288 3.5016
H 2.0822 -0.2487 -1.3552
H -1.7546 1.6753 3.4629
H -3.6684 0.8352 -0.0150
C 1.1408 -0.1589 1.3033
H 2.3827 -1.1213 2.7551
H 0.6472 0.0212 3.3926
H -2.0700 -1.0738 -1.4333
N 1.3774 1.5947 -4.0035
H -0.7609 -0.1947 2.3505
H 0.3658 1.3484 -1.3343
C 2.8931 -1.9574 0.8609
H -1.7234 0.7752 -3.6691
H 3.6495 -1.2105 0.6125
N -0.0252 -0.2958 -3.1915
C 0.3883 -0.3834 -0.0311
O 0.0347 1.7094 2.4153
C -1.7166 0.8902 -0.9312
C -2.6242 0.7694 0.2836
H 1.3513 -1.8489 -3.0757
H -0.1684 -2.1093 -2.2352
H 1.1482 -2.1771 2.0746
C 0.6055 -1.3677 -2.4404
H -2.4784 -0.1937 0.7784
H -2.4042 1.5538 1.0060
C 1.2955 -0.9756 -1.1254
H 1.8805 0.6344 1.1459
C -1.4958 -0.1585 -3.1568
S 2.1079 -2.5295 -0.6489
H -0.8530 3.2088 3.4381
C 0.2129 0.3081 2.4268
H -0.1706 1.6855 0.2774
H -1.9411 1.8367 -1.4323
N -2.0989 -0.1610 -1.8663
C -0.2343 0.9473 -0.5183
H 3.4013 -2.8237 1.2820
C 0.7214 0.7078 -3.6287
H -0.2921 1.8614 4.4546
H -1.9200 -0.9848 -3.7272

Structure: COC[C@H]1CCS[C@H]2CN(C#N)CN[C@@H](C)C[C@H]12

23
C7H14S2
H -0.7109 0.3478 1.8278
H 0.5340 -1.9346 1.4225
H -3.7642 -0.5016 -2.2073
S 1.5428 1.6372 1.3716
C -1.0577 -1.0877 0.2779
H 0.3642 -2.7055 -0.1559
C 0.6317 0.6629 0.1525
H 3.5215 1.2106 0.0543
C 0.3151 -1.7529 0.3688
H 0.5335 1.2735 -0.7442
C -3.2804 -0.4713 -1.2341
H -1.5095 1.0659 0.4335
H -3.8613 -1.0650 -0.5308
C 2.9732 2.0925 0.3796
C -0.7582 0.3392 0.7348
S -1.6355 -1.1711 -1.4409
C 1.2767 -0.7001 -0.1924
H -1.8036 -1.5797 0.9029
H 2.6689 2.6777 -0.4861
H 3.6218 2.6983 1.0076
H 2.2758 -0.7946 0.2295
H -3.2364 0.5621 -0.8975
H 1.3586 -0.8037 -1.2741

Structure: CS[C@H]1CC[C@H](SC)C1

25
C8H15NO
H 2.4323 -1.0068 -2.0185
H -1.8914 -0.8635 1.1955
C -0.7603 1.3654 2.0555
H -0.6287 -2.0283 1.5373
O -1.1766 1.7733 0.7646
H 0.8070 1.5540 0.1878
H 0.1590 0.1532 -3.1681
H 0.9378 0.0395 1.8136
H -0.9286 -1.7292 -0.8326
C -0.1154 -0.0149 2.0888
C 1.3629 -1.0831 -1.8317
H -1.6703 1.3689 2.6547
H -0.0736 2.1074 2.4792
H -1.4751 0.4327 -1.4736
H -0.1503 -0.3663 3.1219
H 0.9686 -1.9171 -2.4270
N 1.0892 -1.2566 -0.4073
H 1.3118 -2.1933 -0.0947
C -0.3413 -0.9761 -0.2815
C -0.1991 1.5903 -0.2401
H 1.2684 1.0632 -2.1561
C -0.8102 -1.0150 1.1694
C -0.4693 0.3399 -1.0638
H -0.2451 2.4598 -0.8991
C 0.5982 0.2027 -2.1744

Structure: C1COC[C@H]2CCN[C@H]2C1

25
C8H15NO
H 0.0420 -1.0400 1.0605
C 1.0157 -0.6936 -1.3114
H 3.2987 1.1920 -0.0360
H -2.0164 -2.2521 0.1623
H 1.9569 2.1366 1.6995
H 2.0672 0.4040 1.9613
H -3.3957 -1.2334 -0.2870
N -1.9130 -0.2293 0.8320
C -0.2982 -0.0907 -0.8420
H 1.7794 1.6431 -0.8051
C 0.1075 1.0897 1.3731
H -2.1401 -0.1562 -2.0093
C 1.6307 1.1676 1.3140
H -2.1717 -0.4898 1.7748
O 2.1277 -0.3827 -0.4901
H -0.3478 0.9559 -1.1458
C -1.5406 -0.8251 -1.3960
H -1.2714 -1.6865 -2.0076
H 0.9488 -1.7824 -1.2896
H -0.3366 1.9701 0.9016
C -0.4621 -0.1359 0.6817
H -0.2108 1.1003 2.4184
C 2.2324 0.9690 -0.0708
C -2.3171 -1.2401 -0.1420
H 1.2146 -0.3904 -2.3464

Structure: C1COC[C@H]2CCN[C@@H]2C1